Isomers (computed, isolated molecules, 298.15 K)

C9H14N2O2S (±0.2 kcal/mol):

isomer                                        relative enthalpy (kcal/mol)
CC[C@@H]1CCC[C@H](S)[C@@]1(C#N)[N+](=O)[O-]   0.0
CC[C@@H]1CCC[C@@H](S)[C@@]1(C#N)[N+](=O)[O-]  2.8
CC[C@@H]1CCC[C@@H](S)[C@]1(C#N)[N+](=O)[O-]   3.0
CC[C@@H]1CCC[C@H](S)[C@]1(C#N)[N+](=O)[O-]    3.6

C10H15NO (±0.2 kcal/mol):

isomer                 relative enthalpy (kcal/mol)
CC#C/C=C\N(C)CCC(C)=O  0.0
CC#C/C=C/N(C)CCC(C)=O  0.4

C5H10N2O2 (±0.19 kcal/mol):

isomer           relative enthalpy (kcal/mol)
CO/C=N\CNC(C)=O  4.5
CO/C=N/CNC(C)=O  0.0

C11H21N3O2 (±0.3 kcal/mol):

isomer                                  relative enthalpy (kcal/mol)
CC(=O)N[C@@H]1CCC[C@@H](N(C)C/C=N/O)C1  1.0
CC(=O)N[C@@H]1CCC[C@@H](N(C)C/C=N\O)C1  1.2
CC(=O)N[C@@H]1CCC[C@H](N(C)C/C=N/O)C1   1.8
CC(=O)N[C@@H]1CCC[C@H](N(C)C/C=N\O)C1   0.0

C7H14N2 (±0.4 kcal/mol):

isomer               relative enthalpy (kcal/mol)
C[C@@H](CC#N)CN(C)C  12.1
CN(C)CC#CCCN         51.5
C=CC/C=N/CN(C)C      38.5
NCC/C=N/CC1CC1       33.9
CN(C)C/N=C/C1CC1     42.5
CC(C)C[C@@H](N)CC#N  0.0
NCC/N=C/CC1CC1       34.3
C#CC[C@@H](N)CN(C)C  50.4

C13H19NO (±0.2 kcal/mol):

isomer                             relative enthalpy (kcal/mol)
CN(C)[C@@H]1C[C@@H](Cc2ccccc2)CO1  0.0
CN(C)[C@@H]1C[C@H](Cc2ccccc2)CO1   0.4

C16H20N2 (±0.8 kcal/mol):

isomer                                relative enthalpy (kcal/mol)
Cc1ccc(C[C@@H](CN)c2ccc(N)cc2)cc1     0.0
C(#C[C@@]12CCCCC[C@@H]1NCC2)c1cccnc1  48.6
CN(C)c1cccc(NCCc2ccccc2)c1            17.3
c1ccc2c(CCCC3CCCC3)nncc2c1            22.1
CC(C)(CCCc1cccnn1)c1ccccc1            27.7
CC(C)n1ccc2c1C[C@@H](Cc1ccccc1)N2     22.0

C13H14O3 (±0.7 kcal/mol):

isomer                         relative enthalpy (kcal/mol)
COC(=O)C/C=C/c1cccc(C(C)=O)c1  2.1
CC(=O)OC/C=C/c1cccc(C(C)=O)c1  0.0
CC(=O)c1cccc(C(=O)OCC2CC2)c1   8.6